Bond dissociation enthalpies, computed (gas phase, 298.15 K, machine-learned potential, ±0.6 kcal/mol)

**C=COC(C=Cc1ccc(Cl)cc1)COC**

bond,radicals formed,bond dissociation enthalpy (kcal/mol)
C-C,[CH]=CC(COC)OC=C + Clc1cc[c]cc1,117.7
C-H,C=COC(C=Cc1c[c]c(Cl)cc1)COC + hydrogen atom ([H]),113.8
C-H,[CH]=COC(C=Cc1ccc(Cl)cc1)COC + hydrogen atom ([H]),112.6
C-H,C=COC(C=Cc1[c]cc(Cl)cc1)COC + hydrogen atom ([H]),112.3
C-H,C=COC([C]=Cc1ccc(Cl)cc1)COC + hydrogen atom ([H]),109.9
C-H,C=[C]OC(C=Cc1ccc(Cl)cc1)COC + hydrogen atom ([H]),108.7
C-H,C=COC(C=[C]c1ccc(Cl)cc1)COC + hydrogen atom ([H]),103.9
C-O,vinyl radical ([CH]=C) + COCC([O])C=Cc1ccc(Cl)cc1,99.6
C-C,C=CO[CH]COC + [CH]=Cc1ccc(Cl)cc1,98.5
C-Cl,C=COC(C=Cc1cc[c]cc1)COC + chlorine atom ([Cl]),97.3
C-H,[CH2]OCC(C=Cc1ccc(Cl)cc1)OC=C + hydrogen atom ([H]),96.1
C-H,C=COC([CH]OC)C=Cc1ccc(Cl)cc1 + hydrogen atom ([H]),94.7
C-O,[CH2]C(C=Cc1ccc(Cl)cc1)OC=C + methoxy radical (C[O]),85.6
C-O,C=COC(C=Cc1ccc(Cl)cc1)C[O] + methyl radical ([CH3]),83.1
C-H,C=CO[C](C=Cc1ccc(Cl)cc1)COC + hydrogen atom ([H]),79.1
C-C,C=CO[CH]C=Cc1ccc(Cl)cc1 + [CH2]OC,65.0
C-O,C=C[O] + COC[CH]C=Cc1ccc(Cl)cc1,46.5

**C=COC(C=Cc1ccc(F)cc1)C(C)=O**

bond,radicals formed,bond dissociation enthalpy (kcal/mol)
C-F,C=COC(C=Cc1cc[c]cc1)C(C)=O + fluorine atom ([F]),126.7
C-C,[CH]=CC(OC=C)C(C)=O + Fc1cc[c]cc1,118.4
C-H,C=COC(C=Cc1c[c]c(F)cc1)C(C)=O + hydrogen atom ([H]),115.3
C-H,[CH]=COC(C=Cc1ccc(F)cc1)C(C)=O + hydrogen atom ([H]),114.1
C-H,C=COC(C=Cc1[c]cc(F)cc1)C(C)=O + hydrogen atom ([H]),113.3
C-H,C=COC([C]=Cc1ccc(F)cc1)C(C)=O + hydrogen atom ([H]),111.5
C-H,C=[C]OC(C=Cc1ccc(F)cc1)C(C)=O + hydrogen atom ([H]),110.9
C-H,C=COC(C=[C]c1ccc(F)cc1)C(C)=O + hydrogen atom ([H]),105.1
C-O,vinyl radical ([CH]=C) + CC(=O)C([O])C=Cc1ccc(F)cc1,99.7
C-H,[CH2]C(=O)C(C=Cc1ccc(F)cc1)OC=C + hydrogen atom ([H]),97.0
C-C,C=CO[CH]C(C)=O + [CH]=Cc1ccc(F)cc1,89.4
C-C,C=COC([C]=O)C=Cc1ccc(F)cc1 + methyl radical ([CH3]),86.4
C-H,C=CO[C](C=Cc1ccc(F)cc1)C(C)=O + hydrogen atom ([H]),74.9
C-C,C=CO[CH]C=Cc1ccc(F)cc1 + acetyl radical (C[C]=O),62.5
C-O,C=C[O] + CC(=O)[CH]C=Cc1ccc(F)cc1,42.2